Conformers (computed, gas phase, atoms numbered as in the SMILES, hydrogens last, ±0.4 kJ/mol)

N[C@@]12CCO[C@@H](Cl)[C@@H]1[C@@](S)(COc1ccccc1)CCCS2:

conformer: shape | energy above the lowest (kJ/mol)
1: H23-N1-C2-C3 67°; C8-C9-S10-H31 46°; C8-C9-C11-O12 52°; C9-C11-O12-C13 180°; C11-O12-C13-C14 -2°; N1 on C2 axial; S22 on C2 equatorial; Cl7 on C6 axial; C9 on C8 axial | 0.00
2: H23-N1-C2-C3 -72°; C8-C9-S10-H31 -81°; C8-C9-C11-O12 50°; C9-C11-O12-C13 178°; C11-O12-C13-C14 0°; N1 on C2 axial; S22 on C2 equatorial; Cl7 on C6 axial; C9 on C8 axial | 2.72
3: H23-N1-C2-C3 65°; C8-C9-S10-H31 -174°; C8-C9-C11-O12 60°; C9-C11-O12-C13 -179°; C11-O12-C13-C14 -5°; N1 on C2 axial; S22 on C2 equatorial; Cl7 on C6 axial; C9 on C8 axial | 4.82
4: H23-N1-C2-C3 -66°; C8-C9-S10-H31 177°; C8-C9-C11-O12 -178°; C9-C11-O12-C13 -179°; C11-O12-C13-C14 -1°; N1 on C2 axial; S22 on C2 equatorial; Cl7 on C6 axial; C9 on C8 axial | 7.54
5: H23-N1-C2-C3 73°; C8-C9-S10-H31 -170°; C8-C9-C11-O12 59°; C9-C11-O12-C13 -178°; C11-O12-C13-C14 177°; N1 on C2 axial; S22 on C2 equatorial; Cl7 on C6 axial; C9 on C8 axial | 10.10

N[C@@]12CCO[C@@H](Cl)[C@H]1[C@@](S)(COc1ccccc1)CCCS2:

1: H23-N1-C2-C3 60°; C8-C9-S10-H31 -179°; C8-C9-C11-O12 177°; C9-C11-O12-C13 180°; C11-O12-C13-C14 -178°; N1 on C2 axial; S22 on C2 equatorial; Cl7 on C6 axial; C9 on C8 equatorial | 0.00
2: H23-N1-C2-C3 62°; C8-C9-S10-H31 171°; C8-C9-C11-O12 177°; C9-C11-O12-C13 180°; C11-O12-C13-C14 -4° | 2.01
3: H23-N1-C2-C3 -164°; C8-C9-S10-H31 68°; C8-C9-C11-O12 -65°; C9-C11-O12-C13 -131°; C11-O12-C13-C14 38°; N1 on C2 axial; S22 on C2 equatorial; Cl7 on C6 axial; C9 on C8 equatorial | 3.39
4: H23-N1-C2-C3 -69°; C8-C9-S10-H31 72°; C8-C9-C11-O12 71°; C9-C11-O12-C13 176°; C11-O12-C13-C14 0°; N1 on C2 axial; S22 on C2 equatorial; Cl7 on C6 axial; C9 on C8 equatorial | 3.59